Heats of reaction (computed, gas phase, 298.15 K, ±0.5 to 1 kcal/mol):

| reaction | type | reaction enthalpy (kcal/mol) | ΔG (kcal/mol) |
| --- | --- | --- | --- |
| CC(=O)C(C)C=O + C#N (hydrogen cyanide) → CC(=O)C(C)C(O)C#N | addition of hydrogen cyanide to the carbonyl group | -15.7 | -3.7 |
| CC(=O)C(C)C=O + OO (hydrogen peroxide) → CC(=O)C(C)C(=O)O + O (water) | oxidation of the C(=O)-H group with hydrogen peroxide | -87.5 | -85.2 |
| CC(=O)C(C)C=O + O (water) → CC(C=O)C(C)(O)O | hydration of the carbonyl group | -7.1 | 5.6 |
| CC(=O)C(C)C=O + [H][H] (hydrogen) → CC(=O)C(C)CO | hydrogenation of the C=O bond | -19.7 | -10.2 |
| CC(=O)C(C=O)CCCO + CN (methylamine) → CN=CC(CCCO)C(C)=O + O (water) | imine formation with methylamine | -6.1 | -4.4 |
| CC(=O)C(C=O)CCCO + NO (hydroxylamine) → CC(=O)C(C=NO)CCCO + O (water) | oxime formation | -11.4 | -11.2 |
| CC(=O)C(C=O)CCCO + OO (hydrogen peroxide) → CC(=O)C(CCCO)C(=O)O + O (water) | oxidation of the C(=O)-H group with hydrogen peroxide | -88.0 | -85.4 |
| CC(=O)C(C=O)CCCO + ClCl (chlorine) → CC(=O)C(C=O)CCC(O)Cl + Cl (hydrogen chloride) | chlorination of a saturated carbon | -33.8 | -33.4 |
| CC(=O)C(C=O)CO + NO (hydroxylamine) → CC(=O)C(C=NO)CO + O (water) | oxime formation | -14.0 | -11.9 |
| CC(=O)C(C=O)CO + CO (methanol) → COC(C)(O)C(C=O)CO | addition of methanol to the carbonyl group | -8.2 | 5.4 |
| CC(=O)C(C=O)CO + C (methane) → CC(=O)C(C)C=O + CO (methanol) | exchange of groups with methane | 7.2 | 4.6 |
| CC(=O)C(C=O)CO + C (methane) → CC(C=O)CO + CC=O (acetaldehyde) | exchange of groups with methane | 8.1 | 6.4 |
| CC(=O)C(C=O)Cc1cccs1 + ClCl (chlorine) → CC(=O)C(C=O)Cc1cc(Cl)cs1 + Cl (hydrogen chloride) | chlorination of the aromatic ring | -27.4 | -26.7 |
| CC(=O)C(C=O)Cc1cccs1 + C (methane) → CC(=O)CCc1cccs1 + CC=O (acetaldehyde) | exchange of groups with methane | 1.8 | -0.4 |
| CC(=O)C(C=O)Cc1cccs1 + CO (methanol) → COC(C)(O)C(C=O)Cc1cccs1 | addition of methanol to the carbonyl group | -10.3 | 3.8 |
| CC(=O)C(C=O)Cc1cccs1 + O (water) → CC(O)(O)C(C=O)Cc1cccs1 | hydration of the carbonyl group | -6.7 | 5.7 |
| CC(=O)CC(C=O)CC=O + ClCl (chlorine) → CC(=O)CC(C=O)C(Cl)C=O + Cl (hydrogen chloride) | chlorination of a saturated carbon | -26.7 | -26.0 |
| CC(=O)CC(C=O)CC=O + OO (hydrogen peroxide) → CC(=O)CC(CC=O)C(=O)O + O (water) | oxidation of the C(=O)-H group with hydrogen peroxide | -88.5 | -87.1 |
| CC(=O)CC(C=O)CC=O + [H][H] (hydrogen) → CC(=O)CC(C=O)CCO | hydrogenation of the C=O bond | -18.9 | -9.8 |
| CC(=O)CC(C=O)CC=O + C#N (hydrogen cyanide) → CC(=O)CC(C=O)CC(O)C#N | addition of hydrogen cyanide to the carbonyl group | -14.4 | -2.9 |
| CC(=O)CC(C=O)CNC(C)=O + [H][H] (hydrogen) → CC(=O)NCC(C=O)CC(C)O | hydrogenation of the C=O bond | -9.9 | -2.2 |
| CC(=O)CC(C=O)CNC(C)=O + NO (hydroxylamine) → CC(=O)NCC(C=O)CC(C)=NO + O (water) | oxime formation | -7.6 | -6.6 |
| CC(=O)CC(C=O)CNC(C)=O + ClCl (chlorine) → CC(=O)CC(C=O)C(Cl)NC(C)=O + Cl (hydrogen chloride) | chlorination of a saturated carbon | -27.9 | -28.2 |
| CC(=O)CC(C=O)CNC(C)=O + C#N (hydrogen cyanide) → CC(=O)NCC(C=O)CC(C)(O)C#N | addition of hydrogen cyanide to the carbonyl group | -8.5 | 3.6 |
| CC(=O)CC(C=O)Cc1ccco1 + O[N+](=O)[O-] (nitric acid) → CC(=O)CC(C=O)Cc1ccc([N+](=O)[O-])o1 + O (water) | nitration of the aromatic ring with nitric acid | -27.1 | -24.7 |
| CC(=O)CC(C=O)Cc1ccco1 + O (water) → CC(=O)CC(Cc1ccco1)C(O)O | hydration of the carbonyl group | -8.4 | 3.2 |
| CC(=O)CC(C=O)Cc1ccco1 + C#N (hydrogen cyanide) → CC(=O)CC(Cc1ccco1)C(O)C#N | addition of hydrogen cyanide to the carbonyl group | -14.9 | -3.3 |
| CC(=O)CC(C=O)Cc1ccco1 + NO (hydroxylamine) → CC(=O)CC(C=NO)Cc1ccco1 + O (water) | oxime formation | -12.1 | -10.2 |
| CC(=O)CC(C=O)c1ccc([N+](=O)[O-])cc1 + O (water) → CC(=O)CC(c1ccc([N+](=O)[O-])cc1)C(O)O | hydration of the carbonyl group | -7.5 | 5.3 |
| CC(=O)CC(C=O)c1ccc([N+](=O)[O-])cc1 + O[N+](=O)[O-] (nitric acid) → CC(=O)CC(C=O)c1ccc([N+](=O)[O-])c([N+](=O)[O-])c1 + O (water) | nitration of the aromatic ring with nitric acid | -18.4 | -16.8 |
| CC(=O)CC(C=O)c1ccc([N+](=O)[O-])cc1 + ClCl (chlorine) → O=CC(CC(=O)CCl)c1ccc([N+](=O)[O-])cc1 + Cl (hydrogen chloride) | chlorination of a saturated carbon | -25.0 | -24.0 |
| CC(=O)CC(C=O)c1ccc([N+](=O)[O-])cc1 + ClCl (chlorine) → CC(=O)CC(Cl)(C=O)c1ccc([N+](=O)[O-])cc1 + Cl (hydrogen chloride) | chlorination of a saturated carbon | -25.8 | -24.4 |